**Reaction energies, calculated (isolated molecules, 298.15 K, ±0.7 kcal/mol)**

reaction	type	reaction enthalpy (kcal/mol)	Gibbs energy of reaction (kcal/mol)	log10 K
CC(=O)O + NCC1CCC(N)CC1 -> CC(=O)NC1CCC(CN)CC1 + O	reverse of the hydrolysis of the C(=O)-N bond	-4.4	-3.2	2.4
CC(=O)NC1(Cl)CCC(CN)CC1 + Cl -> CC(=O)NC1CCC(CN)CC1 + ClCl	reverse of the chlorination of a saturated carbon	32.1	30.9	-22.7
CC(=O)NC1(Cl)CCC(F)CC1 + Cl -> CC(=O)NC1CCC(F)CC1 + ClCl	reverse of the chlorination of a saturated carbon	31.0	29.7	-21.8
CC + O=CNC1CCC(F)CC1 -> CC(=O)NC1CCC(F)CC1 + C	reverse of the exchange of groups with methane	-8.8	-8.6	6.3
CC(=O)O + NC1CCC(O)CC1 -> CC(=O)NC1CCC(O)CC1 + O	reverse of the hydrolysis of the C(=O)-N bond	-5.6	-4.5	3.3
CC(=O)NC1(Cl)CCC(O)CC1 + Cl -> CC(=O)NC1CCC(O)CC1 + ClCl	reverse of the chlorination of a saturated carbon	31.2	29.9	-21.9